## Conformers (calculated, isolated molecules, atoms numbered as in the SMILES, hydrogens last, machine-learned potential, ±0.004 eV)

### CC(=O)OC(=C=O)Cc1ccc(C#N)cc1

{"conformer": "1", "shape": "C1-C2-O4-C5 -179°; C2-O4-C5-C6 1°; O4-C5-C8-C9 64°; C5-C8-C9-C10 48°", "energy_above_the_lowest_ev": 0.000}
{"conformer": "2", "shape": "C1-C2-O4-C5 -175°; C2-O4-C5-C6 -121°; O4-C5-C8-C9 44°; C5-C8-C9-C10 -110°", "energy_above_the_lowest_ev": 0.119}
{"conformer": "3", "shape": "C1-C2-O4-C5 177°; C2-O4-C5-C6 121°; O4-C5-C8-C9 -44°; C5-C8-C9-C10 108°", "energy_above_the_lowest_ev": 0.121}
{"conformer": "4", "shape": "C1-C2-O4-C5 178°; C2-O4-C5-C6 103°; O4-C5-C8-C9 176°; C5-C8-C9-C10 98°", "energy_above_the_lowest_ev": 0.121}

### CN(C)/C=C/[C@@H](C=O)P(C)C

{"conformer": "1", "shape": "C1-N2-C4-C5 7°; C4-C5-C6-C7 141°; C5-C6-C7-O8 20°; C5-C6-P9-C10 -42°", "energy_above_the_lowest_ev": 0.000}
{"conformer": "2", "shape": "C1-N2-C4-C5 9°; C4-C5-C6-C7 127°; C5-C6-C7-O8 -143°; C5-C6-P9-C10 69°", "energy_above_the_lowest_ev": 0.015}
{"conformer": "3", "shape": "C1-N2-C4-C5 -147°; C4-C5-C6-C7 117°; C5-C6-C7-O8 -141°; C5-C6-P9-C10 67°", "energy_above_the_lowest_ev": 0.025}
{"conformer": "4", "shape": "C1-N2-C4-C5 -147°; C4-C5-C6-C7 112°; C5-C6-C7-O8 119°; C5-C6-P9-C10 72°", "energy_above_the_lowest_ev": 0.067}
{"conformer": "5", "shape": "C1-N2-C4-C5 9°; C4-C5-C6-C7 127°; C5-C6-C7-O8 105°; C5-C6-P9-C10 -43°", "energy_above_the_lowest_ev": 0.082}

### NCC(CN)CC(N)=O

{"conformer": "1", "shape": "H10-N1-C2-C3 -74°; N1-C2-C3-C4 -64°; C2-C3-C4-N5 79°; C3-C4-N5-H17 -59°; C2-C3-C6-C7 175°; hydrogen bond N5-H···N1 2.27 Å; hydrogen bond N8-H···N5 2.17 Å", "energy_above_the_lowest_ev": 0.000}
{"conformer": "2", "shape": "H10-N1-C2-C3 51°; N1-C2-C3-C4 177°; C2-C3-C4-N5 -170°; C3-C4-N5-H17 -174°; C2-C3-C6-C7 60°; hydrogen bond N8-H···N5 2.26 Å", "energy_above_the_lowest_ev": 0.039}
{"conformer": "3", "shape": "H10-N1-C2-C3 62°; N1-C2-C3-C4 -77°; C2-C3-C4-N5 58°; C3-C4-N5-H17 -157°; C2-C3-C6-C7 -90°; hydrogen bond N1-H···N5 2.26 Å; hydrogen bond N5-H···O9 2.30 Å; hydrogen bond N8-H···N1 2.13 Å", "energy_above_the_lowest_ev": 0.053}
{"conformer": "4", "shape": "H10-N1-C2-C3 -173°; N1-C2-C3-C4 -175°; C2-C3-C4-N5 -60°; C3-C4-N5-H17 -71°; C2-C3-C6-C7 -56°; hydrogen bond N8-H···N1 2.21 Å", "energy_above_the_lowest_ev": 0.063}
{"conformer": "5", "shape": "H10-N1-C2-C3 -169°; N1-C2-C3-C4 170°; C2-C3-C4-N5 66°; C3-C4-N5-H17 -70°; C2-C3-C6-C7 -35°; hydrogen bond N1-H···O9 2.23 Å; hydrogen bond N8-H···N5 2.09 Å", "energy_above_the_lowest_ev": 0.070}

### CN(CC(=O)N[C@@H]1CO[C@H]2OC[C@H]3CNCN[C@@]321)c1nnon1

{"conformer": "1", "shape": "C1-N2-C3-C4 64°; N2-C3-C4-O5 -94°; C3-C4-N6-C7 -179°; C4-N6-C7-C8 -76°; C1-N2-C19-N20 -170°; C12 on C13 equatorial; C7 on C18 axial; C10 on C18 equatorial", "energy_above_the_lowest_ev": 0.000}
{"conformer": "2", "shape": "C1-N2-C3-C4 85°; N2-C3-C4-O5 -35°; C3-C4-N6-C7 -172°; C4-N6-C7-C8 -92°; C1-N2-C19-N20 27°; hydrogen bond N6-H···N17 2.01 Å", "energy_above_the_lowest_ev": 0.059}
{"conformer": "3", "shape": "C1-N2-C3-C4 82°; N2-C3-C4-O5 -44°; C3-C4-N6-C7 -170°; C4-N6-C7-C8 -73°; C1-N2-C19-N20 26°; hydrogen bond N6-H···N15 1.93 Å", "energy_above_the_lowest_ev": 0.140}
{"conformer": "4", "shape": "C1-N2-C3-C4 80°; N2-C3-C4-O5 -159°; C3-C4-N6-C7 176°; C4-N6-C7-C8 -73°; C1-N2-C19-N20 174°", "energy_above_the_lowest_ev": 0.150}
{"conformer": "5", "shape": "C1-N2-C3-C4 -130°; N2-C3-C4-O5 -175°; C3-C4-N6-C7 177°; C4-N6-C7-C8 -131°; C1-N2-C19-N20 20°; C12 on C13 equatorial; C7 on C18 axial; C10 on C18 equatorial", "energy_above_the_lowest_ev": 0.202}